Relaxed molecules, calculated positions (Å). Atoms in the order of the SMILES, hydrogens last

atom x y z
C1 0.40 -2.31 -2.50
C2 -0.35 -1.17 -1.88
N3 -0.56 -0.02 -2.36
O4 -0.82 -1.54 -0.67
C5 -1.51 -0.52 0.08
C6 -0.56 0.36 0.83
C7 0.05 -0.12 1.99
C8 0.95 0.67 2.70
C9 1.21 1.94 2.24
F10 2.07 2.72 2.92
C11 0.62 2.45 1.09
C12 -0.26 1.64 0.39
H13 1.26 -2.56 -1.87
H14 0.75 -2.05 -3.49
H15 -0.23 -3.19 -2.55
H16 -0.14 0.06 -3.28
H17 -2.14 0.06 -0.59
H18 -2.14 -1.09 0.77
H19 -0.17 -1.12 2.34
H20 1.43 0.32 3.60
H21 0.86 3.45 0.77
H22 -0.72 2.01 -0.52

Bonds of each atom but hydrogen, with their lengths:
C1: C2 1.50, H13 1.09, H14 1.08, H15 1.08
C2: C1 1.50, N3 1.26, O4 1.35
N3: C2 1.26, H16 1.01
O4: C2 1.35, C5 1.44
C5: O4 1.44, C6 1.50, H17 1.09, H18 1.09
C6: C5 1.50, C7 1.40, C12 1.39
C7: C6 1.40, C8 1.39, H19 1.08
C8: C7 1.39, C9 1.38, H20 1.08
C9: C8 1.38, F10 1.35, C11 1.39
F10: C9 1.35
C11: C9 1.39, C12 1.39, H21 1.08
C12: C6 1.39, C11 1.39, H22 1.08

Double bond: C2=N3
Aromatic bonds: C6:C7, C6:C12, C7:C8, C8:C9, C9:C11, C11:C12

SMILES: CC(=N)OCc1ccc(F)cc1


atom x y z
C1 -3.26 -0.31 -2.11
C2 -2.44 -0.88 -0.98
O3 -2.69 -1.96 -0.47
N4 -1.40 -0.11 -0.55
C5 -0.42 -0.66 0.35
C6 -0.95 -1.09 1.71
O7 0.20 -1.02 2.58
C8 1.12 -0.18 2.07
O9 2.17 0.04 2.60
C10 0.58 0.40 0.76
N11 1.52 0.81 -0.25
C12 2.50 -0.22 -0.59
C13 2.18 2.07 0.08
H14 -3.04 -0.86 -3.02
H15 -4.31 -0.44 -1.88
H16 -3.06 0.75 -2.28
H17 -1.08 0.64 -1.14
H18 0.09 -1.51 -0.10
H19 -1.72 -0.40 2.07
H20 -1.32 -2.11 1.73
H21 0.00 1.29 1.05
H22 2.00 -1.12 -0.93
H23 3.16 -0.46 0.25
H24 3.11 0.15 -1.42
H25 2.77 2.39 -0.78
H26 1.43 2.83 0.30
H27 2.85 1.97 0.95

Bonds of each atom but hydrogen, with their lengths:
C1: C2 1.51, H14 1.09, H15 1.08, H16 1.09
C2: C1 1.51, O3 1.22, N4 1.36
O3: C2 1.22
N4: C2 1.36, C5 1.44, H17 1.01
C5: N4 1.44, C6 1.52, C10 1.51, H18 1.09
C6: C5 1.52, O7 1.44, H19 1.09, H20 1.09
O7: C6 1.44, C8 1.35
C8: O7 1.35, O9 1.20, C10 1.53
O9: C8 1.20
C10: C5 1.51, C8 1.53, N11 1.44, H21 1.10
N11: C10 1.44, C12 1.46, C13 1.46
C12: N11 1.46, H22 1.08, H23 1.09, H24 1.09
C13: N11 1.46, H25 1.09, H26 1.09, H27 1.10

Double bonds: C2=O3, C8=O9

SMILES: CC(=O)N[C@@H]1COC(=O)[C@H]1N(C)C